A relaxed molecule, calculated positions (Å). Atoms in the order of the SMILES, hydrogens last

O=Cc1nccc(F)n1:

12
O=Cc1nccc(F)n1
O 0.387 2.506 2.002
C -0.317 2.098 1.116
C -0.109 0.781 0.427
N -0.972 0.520 -0.548
C -0.802 -0.650 -1.182
C 0.204 -1.533 -0.844
C 1.026 -1.121 0.199
F 2.011 -1.917 0.582
N 0.901 0.007 0.841
H -1.181 2.661 0.729
H -1.497 -0.874 -1.979
H 0.351 -2.478 -1.343

Angles: O1–C2–C3 124°, C2–C3–N4 115°, C2–C3–N9 118°, N4–C3–N9 127°, C3–N4–C5 116°, N4–C5–C6 122°, C5–C6–C7 115°, C6–C7–F8 119°, C6–C7–N9 125°, F8–C7–N9 117°, C3–N9–C7 115°